A molecule relaxed and distorted, computed positions (Å). Atoms in the order of the SMILES, hydrogens last

OB(O)[C@@H](O)[C@H](O)CC1CC1

Relaxed:
O1: at (1.77, 2.10, 1.34)
B2: at (2.34, 0.87, 1.26)
O3: at (3.30, 0.51, 2.15)
C4: at (1.91, -0.16, 0.13)
O5: at (2.78, -1.29, 0.28)
C6: at (0.46, -0.61, 0.18)
O7: at (0.39, -1.68, -0.76)
C8: at (-0.53, 0.49, -0.15)
C9: at (-1.95, -0.01, -0.13)
C10: at (-3.01, 0.74, -0.89)
C11: at (-2.56, -0.62, -1.38)
H12: at (2.14, 2.62, 2.06)
H13: at (3.60, -0.38, 1.94)
H14: at (2.07, 0.29, -0.86)
H15: at (2.40, -2.00, -0.25)
H16: at (0.25, -1.01, 1.18)
H17: at (-0.54, -1.93, -0.85)
H18: at (-0.30, 0.88, -1.15)
H19: at (-0.41, 1.30, 0.56)
H20: at (-2.27, -0.44, 0.81)
H21: at (-3.99, 0.82, -0.46)
H22: at (-2.69, 1.60, -1.46)
H23: at (-1.95, -0.64, -2.27)
H24: at (-3.25, -1.44, -1.27)

0.36 eV higher:
O1: at (1.74, 2.13, 1.37)
B2: at (2.36, 0.89, 1.24)
O3: at (3.31, 0.51, 2.15)
C4: at (1.91, -0.18, 0.14)
O5: at (2.80, -1.28, 0.27)
C6: at (0.49, -0.60, 0.19)
O7: at (0.37, -1.70, -0.73)
C8: at (-0.55, 0.51, -0.16)
C9: at (-1.98, -0.02, -0.15)
C10: at (-3.02, 0.77, -0.88)
C11: at (-2.56, -0.60, -1.40)
H12: at (2.16, 2.59, 2.06)
H13: at (3.60, -0.40, 1.92)
H14: at (2.06, 0.31, -0.84)
H15: at (2.39, -1.94, -0.21)
H16: at (0.24, -0.98, 1.18)
H17: at (-0.57, -1.90, -0.83)
H18: at (-0.27, 0.91, -1.17)
H19: at (-0.41, 1.30, 0.54)
H20: at (-2.31, -0.42, 0.80)
H21: at (-3.99, 0.82, -0.44)
H22: at (-2.67, 1.58, -1.47)
H23: at (-1.94, -0.66, -2.28)
H24: at (-3.30, -1.46, -1.27)